Calculated tautomers (isolated molecules, 298.15 K, from a machine-learned potential, ±0.7 kcal/mol)

tautomer A: tautomer B; ΔH (A to B) (kcal/mol); ΔG (A to B) (kcal/mol); B at equilibrium (%)
- CC(=O)Oc1ccc2cc(C(C)(C)C)oc2c1: C=C(O)Oc1ccc2cc(C(C)(C)C)oc2c1; 24.1; 24.6; <1
- O=C(C=Cc1ccncc1)CC(F)(F)F: OC(C=Cc1ccncc1)=CC(F)(F)F; 6.4; 6.7; <1